Relaxed molecules: calculated positions (Å); atoms in the order of the SMILES, hydrogens last

19
C9H8BrF
F -0.807 -4.302 -0.750
C -0.535 -3.026 -0.440
C -1.112 -2.018 -1.195
C -0.830 -0.699 -0.873
C 0.024 -0.382 0.190
C 0.361 0.995 0.558
C 0.039 2.106 -0.116
C 0.422 3.455 0.355
Br 1.724 4.270 -0.869
C 0.577 -1.430 0.929
C 0.306 -2.759 0.622
H -1.772 -2.273 -2.011
H -1.288 0.088 -1.455
H 0.942 1.103 1.468
H -0.511 2.058 -1.048
H -0.410 4.152 0.362
H 0.902 3.434 1.328
H 1.235 -1.202 1.757
H 0.734 -3.572 1.188

Bonds of each atom but hydrogen, with their lengths:
F1: C2 1.341
C2: F1 1.341, C3 1.385, C11 1.381
C3: C2 1.385, C4 1.387, H12 1.080
C4: C3 1.387, C5 1.400, H13 1.081
C5: C4 1.400, C6 1.465, C10 1.397
C6: C5 1.465, C7 1.339, H14 1.085
C7: C6 1.339, C8 1.479, H15 1.083
C8: C7 1.479, Br9 1.964, H16 1.085, H17 1.085
Br9: C8 1.964
C10: C5 1.397, C11 1.391, H18 1.082
C11: C2 1.381, C10 1.391, H19 1.079

Double bond: C6=C7
Aromatic bonds: C2:C3, C2:C11, C3:C4, C4:C5, C5:C10, C10:C11

SMILES: Fc1ccc(/C=C/CBr)cc1


24
C12H11N
C 1.909 1.303 2.090
C 2.274 1.121 0.956
C 2.653 0.844 -0.429
C 2.010 -0.452 -0.958
C 0.510 -0.373 -0.975
C -0.171 0.067 -2.110
C -1.553 0.207 -2.094
C -2.272 -0.080 -0.938
C -1.604 -0.519 0.201
C -2.378 -0.836 1.462
C -1.730 -0.288 2.656
N -1.194 0.140 3.586
C -0.222 -0.672 0.172
H 1.561 1.457 3.083
H 2.348 1.682 -1.058
H 3.738 0.764 -0.501
H 2.333 -1.283 -0.330
H 2.384 -0.633 -1.967
H 0.384 0.303 -3.009
H -2.073 0.547 -2.979
H -3.346 0.043 -0.922
H -2.472 -1.915 1.598
H -3.386 -0.429 1.401
H 0.301 -0.995 1.062

Bonds of each atom but hydrogen, with their lengths:
C1: C2 1.205, H14 1.063
C2: C1 1.205, C3 1.462
C3: C2 1.462, C4 1.540, H15 1.091, H16 1.090
C4: C3 1.540, C5 1.502, H17 1.091, H18 1.091
C5: C4 1.502, C6 1.395, C13 1.393
C6: C5 1.395, C7 1.389, H19 1.083
C7: C6 1.389, C8 1.391, H20 1.081
C8: C7 1.391, C9 1.391, H21 1.081
C9: C8 1.391, C10 1.513, C13 1.391
C10: C9 1.513, C11 1.465, H22 1.092, H23 1.089
C11: C10 1.465, N12 1.156
N12: C11 1.156
C13: C5 1.393, C9 1.391, H24 1.082

Triple bonds: C1#C2, C11#N12
Aromatic bonds: C5:C6, C5:C13, C6:C7, C7:C8, C8:C9, C9:C13

SMILES: C#CCCc1cccc(CC#N)c1


10
C2H4FNO2
N -0.885 0.302 -1.226
C -0.394 -0.470 -0.171
F 0.347 -1.598 -0.585
C 0.594 0.355 0.640
O 1.315 1.189 0.167
O 0.585 0.007 1.933
H -0.141 0.759 -1.733
H -1.488 -0.218 -1.844
H -1.197 -0.860 0.448
H 1.264 0.536 2.371

Bonds of each atom but hydrogen, with their lengths:
N1: C2 1.396, H7 1.010, H8 1.008
C2: N1 1.396, F3 1.412, C4 1.521, H9 1.086
F3: C2 1.412
C4: C2 1.521, O5 1.200, O6 1.339
O5: C4 1.200
O6: C4 1.339, H10 0.966

Double bond: C4=O5

SMILES: N[C@@H](F)C(=O)O


27
C11H13NO2
C -1.846 1.266 -3.871
O -2.427 0.958 -2.619
C -1.577 0.804 -1.569
C -0.194 0.921 -1.650
C 0.581 0.741 -0.504
C 0.001 0.446 0.723
C 0.818 0.209 1.953
C 2.343 0.414 1.858
O 3.072 1.328 1.572
N 2.578 -0.876 2.234
C 1.170 -1.271 2.341
C 0.742 -2.362 1.389
C -1.394 0.344 0.786
C -2.177 0.515 -0.341
H -2.670 1.350 -4.571
H -1.171 0.473 -4.198
H -1.302 2.211 -3.832
H 0.293 1.156 -2.583
H 1.655 0.855 -0.574
H 0.409 0.753 2.804
H 3.440 -1.370 2.399
H 0.885 -1.512 3.366
H -0.336 -2.511 1.442
H 1.002 -2.101 0.364
H 1.230 -3.303 1.645
H -1.871 0.128 1.733
H -3.254 0.437 -0.295

Bonds of each atom but hydrogen, with their lengths:
C1: O2 1.414, H15 1.084, H16 1.092, H17 1.091
O2: C1 1.414, C3 1.360
C3: O2 1.360, C4 1.390, C14 1.397
C4: C3 1.390, C5 1.395, H18 1.078
C5: C4 1.395, C6 1.389, H19 1.082
C6: C5 1.389, C7 1.496, C13 1.400
C7: C6 1.496, C8 1.542, C11 1.570, H20 1.090
C8: C7 1.542, O9 1.204, N10 1.364
O9: C8 1.204
N10: C8 1.364, C11 1.466, H21 1.007
C11: C7 1.570, N10 1.466, C12 1.510, H22 1.091
C12: C11 1.510, H23 1.090, H24 1.089, H25 1.090
C13: C6 1.400, C14 1.383, H26 1.082
C14: C3 1.397, C13 1.383, H27 1.081

Double bond: C8=O9
Aromatic bonds: C3:C4, C3:C14, C4:C5, C5:C6, C6:C13, C13:C14

SMILES: COc1ccc([C@@H]2C(=O)N[C@@H]2C)cc1